## Bonds broken and formed (calculated, isolated molecules, 298.15 K, bond dissociation enthalpies in kcal/mol, from a machine-learned potential, ±0.5 kcal/mol)

O=CC1CCN(Br)CC1 + chloromethane, CCl → acetaldehyde, CC=O + ClC1CCN(Br)CC1; broken C-C in O=CC1CCN(Br)CC1 81.1, C-Cl in chloromethane, CCl 83.6; formed C-C in acetaldehyde, CC=O 84.4, C-Cl in ClC1CCN(Br)CC1 85.5; ΔH 164.7 - 169.9 = -5.2 kcal/mol